# Conformers of C#CC[C@H](C[S@@](C)=O)OC(C)=O (calculated, isolated molecules, atoms numbered as in the SMILES, hydrogens last, machine-learned potential, ±0.1 kcal/mol)

conformer: shape, relative energy (kcal/mol)
- 1: C2-C3-C4-C5 -62°; C3-C4-C5-S6 -73°; C4-C5-S6-C7 168°; C3-C4-O9-C10 -168°; C4-O9-C10-C11 -170°, 0.00
- 2: C2-C3-C4-C5 57°; C3-C4-C5-S6 174°; C4-C5-S6-C7 -171°; C3-C4-O9-C10 -78°; C4-O9-C10-C11 -178°, 0.33
- 3: C2-C3-C4-C5 -62°; C3-C4-C5-S6 178°; C4-C5-S6-C7 -168°; C3-C4-O9-C10 -81°; C4-O9-C10-C11 -176°, 0.74
- 4: C2-C3-C4-C5 -176°; C3-C4-C5-S6 75°; C4-C5-S6-C7 178°; C3-C4-O9-C10 -157°; C4-O9-C10-C11 176°, 0.97